# Computed enthalpies of isomers (isolated molecules, 298.15 K)

## C6H12BrO3P (±0.009 eV)

{"isomer": "O=P(O)(O)[C@@H]1CCC[C@H](Br)C1", "enthalpy_above_the_lowest_of_these_ev": 0.015}
{"isomer": "O=P(O)(O)[C@@H]1CCC[C@@H](Br)C1", "enthalpy_above_the_lowest_of_these_ev": 0.000}

## C4H6N2OS2 (±0.018 eV)

{"isomer": "C#CNC(=S)N[S@@](C)=O", "enthalpy_above_the_lowest_of_these_ev": 2.355}
{"isomer": "COc1nnc(SC)s1", "enthalpy_above_the_lowest_of_these_ev": 0.964}
{"isomer": "CCSc1nnc(O)s1", "enthalpy_above_the_lowest_of_these_ev": 0.507}
{"isomer": "C[S@@](=O)c1cc(S)n[nH]1", "enthalpy_above_the_lowest_of_these_ev": 1.247}
{"isomer": "O[C@@H](CS)c1cnsn1", "enthalpy_above_the_lowest_of_these_ev": 0.000}

## C7H9N3O (±0.02 eV)

{"isomer": "CN(C)c1cnc(C=O)cn1", "enthalpy_above_the_lowest_of_these_ev": 1.636}
{"isomer": "CC(=O)c1cnc(CN)cn1", "enthalpy_above_the_lowest_of_these_ev": 1.258}
{"isomer": "NCc1ncccc1C(N)=O", "enthalpy_above_the_lowest_of_these_ev": 0.356}
{"isomer": "NCc1ccnc(C(N)=O)c1", "enthalpy_above_the_lowest_of_these_ev": 0.286}
{"isomer": "CC(=O)Nc1cc(N)ccn1", "enthalpy_above_the_lowest_of_these_ev": 0.000}
{"isomer": "CCc1cnc(C(N)=O)cn1", "enthalpy_above_the_lowest_of_these_ev": 0.358}
{"isomer": "NCc1cc(C(N)=O)ccn1", "enthalpy_above_the_lowest_of_these_ev": 0.462}
{"isomer": "CC(=O)Nc1ccnc(N)c1", "enthalpy_above_the_lowest_of_these_ev": 0.078}